# Computed geometry (isolated molecules, Å, at the energy minimum)

41
C15H19F2NO4
H 2.487 1.686 -0.593
C 0.465 -0.103 0.180
H -3.114 -2.433 0.876
N -0.937 2.707 0.796
O 1.166 -2.319 2.327
H 2.305 1.745 -3.053
H 0.384 -1.935 -0.869
C -0.269 1.526 -3.250
H 0.295 0.814 -3.869
H 1.007 2.643 -0.445
H -2.006 -1.462 -0.121
C -1.101 -2.420 1.544
C -0.597 2.225 2.944
C 1.517 1.898 -1.049
H -1.156 -0.040 -2.083
C -0.456 1.739 1.683
H 2.254 3.401 -2.423
H -1.238 1.565 -1.333
F 1.941 -4.149 0.427
C 0.686 0.616 -1.134
H 1.898 -1.676 -0.048
C 0.393 -2.525 1.182
H 0.586 -2.512 3.078
C 1.720 2.453 -2.449
C -0.607 0.891 -1.910
C 0.628 -3.959 0.680
C 0.817 -1.570 0.069
H -1.980 -3.219 -0.248
F 0.265 -4.842 1.640
C 0.033 0.411 1.345
O -1.138 3.475 2.875
C -2.120 -2.388 0.443
H -1.171 1.809 -3.789
H -1.739 4.620 1.257
H 0.047 -0.247 2.204
O 0.487 2.712 -3.095
C -1.310 3.680 1.552
O -1.404 -2.386 2.716
H 1.272 -0.077 -1.753
H -0.381 1.839 3.922
H 0.072 -4.195 -0.228
SMILES: CC(=O)[C@](O)(C/C(=C/c1cocn1)C1CCOCC1)C(F)F

21
C5H12N2O2
C 0.140 -1.693 0.546
H 2.385 -0.534 -0.008
C -1.283 -0.372 -1.029
H 1.658 -0.450 -1.478
C 0.538 1.952 -0.304
H 0.835 -1.652 1.386
H -1.981 -0.547 1.641
H -2.098 -1.078 -0.874
H 2.299 1.912 -0.890
H -1.704 0.607 -1.248
N 1.910 0.083 -0.652
C -1.196 0.178 1.426
H 0.633 -2.169 -0.301
H -0.711 -0.712 -1.895
O 1.616 2.593 -0.772
N 0.756 0.603 -0.025
H -1.646 1.147 1.248
O -0.509 2.516 -0.118
H -0.696 -2.327 0.836
C -0.401 -0.305 0.215
H -0.544 0.247 2.297
SMILES: CC(C)(C)N(N)C(=O)O

26
C7H14N2O3
H 1.390 -0.163 -1.726
C -1.509 3.010 -1.104
C 1.581 -1.901 0.460
H -0.489 0.930 2.555
C -1.042 0.612 1.667
C 1.880 -1.116 -1.931
H 1.296 0.202 0.766
H -1.074 3.903 -0.664
H 2.643 -1.750 0.658
H 1.703 -1.359 -2.977
N 0.879 -0.707 0.893
C -0.723 1.657 0.621
H -2.466 3.230 -1.560
H -0.818 2.594 -1.832
C 1.357 -2.212 -1.014
H 1.852 -3.158 -1.243
H 0.289 -2.366 -1.174
H -2.621 -0.444 2.277
O -1.071 -1.772 1.344
C -0.415 -0.749 1.259
O -1.786 2.043 -0.080
O 0.396 2.072 0.420
N -2.448 0.509 1.975
H -2.989 0.637 1.131
H 1.231 -2.727 1.076
H 2.953 -0.974 -1.798
SMILES: CCCNC(=O)[C@H](N)C(=O)OC

33
C13H18ClN
H -3.410 -0.316 3.068
H 4.202 -0.685 0.454
H -0.791 0.998 -1.590
H -5.280 1.188 -0.470
H 2.691 -2.661 0.396
C 2.513 -2.429 -0.667
H 4.683 -1.155 -1.188
H 4.103 0.481 -0.884
C 0.317 1.707 0.095
H -0.244 -1.371 0.105
C -0.629 0.685 -0.556
C -2.091 0.126 1.423
H 0.243 1.637 1.183
C -3.325 0.044 2.053
H 1.766 -0.476 0.910
H -3.070 1.327 -1.577
C -3.136 0.968 -0.558
N 2.622 -1.004 -0.937
H 0.193 -1.066 -1.570
C -4.383 0.894 0.056
C 1.697 1.250 -0.358
H 1.841 1.466 -1.421
Cl -6.012 0.324 2.134
C 0.187 -0.633 -0.569
C 3.970 -0.564 -0.616
C 1.630 -0.266 -0.168
H 2.504 1.719 0.201
C -4.466 0.431 1.359
H -1.205 -0.178 1.967
H 3.248 -2.968 -1.262
H 1.524 -2.792 -0.936
H 0.079 2.732 -0.187
C -1.974 0.588 0.110
SMILES: CN(C)[C@H]1CC[C@H](c2ccc(Cl)cc2)C1